# Tautomers (calculated, gas phase, 298.15 K, machine-learned potential, ±0.5 kcal/mol)

| tautomer A | tautomer B | ΔH (A to B) (kcal/mol) | ΔG (A to B) (kcal/mol) |
| --- | --- | --- | --- |
| CN(C)CNC(=O)NCS(C)(=O)=O | CN(C)CNC(O)=NCS(C)(=O)=O | 14.8 | 15.2 |
| CN(C)CNC(=O)NCS(C)(=O)=O | CN(C)CN=C(O)NCS(C)(=O)=O | 13.5 | 13.6 |
| COCC(=O)CC(=O)[Si](C)(C)C | COCC(O)=CC(=O)[Si](C)(C)C | -2.4 | -1.5 |
| COCC(=O)CC(=O)[Si](C)(C)C | COC=C(O)CC(=O)[Si](C)(C)C | 7.7 | 7.8 |
| COCC(=O)CC(=O)[Si](C)(C)C | COCC(=O)C=C(O)[Si](C)(C)C | -5.8 | -5.2 |
| COCC(=O)CC(=O)[Si](C)(C)C | COC=C(O)C=C(O)[Si](C)(C)C | 6.4 | 6.8 |
| CC(=O)OCC(C)CCc1ccccc1 | C=C(O)OCC(C)CCc1ccccc1 | 25.7 | 26.0 |